**Computed conformers of CC#C/C=C/C=C\C=C/Oc1ccccc1 (isolated molecules, atoms numbered as in the SMILES, hydrogens last, ±0.004 eV)**

conformer  shape                                                                           relative energy (eV)
1          C4-C5-C6-C7 180°; C6-C7-C8-C9 -178°; C8-C9-O10-C11 -155°; C9-O10-C11-C12 30°    0.000
2          C4-C5-C6-C7 -179°; C6-C7-C8-C9 -179°; C8-C9-O10-C11 -154°; C9-O10-C11-C12 29°   0.000
3          C4-C5-C6-C7 -179°; C6-C7-C8-C9 180°; C8-C9-O10-C11 -154°; C9-O10-C11-C12 -152°  0.000
4          C4-C5-C6-C7 173°; C6-C7-C8-C9 -45°; C8-C9-O10-C11 -160°; C9-O10-C11-C12 -150°   0.137